Electron affinities of radicals (calculated, gas phase, 298.15 K, ±0.5 kcal/mol)

radical	anion	electron affinity (kcal/mol)
[NH]C1CCCC1	[NH-]C1CCCC1	19.5
C=CCCNC(=O)[C](N)Cl	C=CCCNC(=O)[C-](N)Cl	29.9
CCCC([NH])CC#N	CCCC([NH-])CC#N	35.2
CCCC(N)[CH]C#N	CCCC(N)[CH-]C#N	37.6
C=C(C)C1=N[N]C(c2ccncc2)=C1	C=C(C)c1cc(-c2ccncc2)[n-]n1	73.6
C=CCC[N]C(=O)C(N)Cl	C=CCC[N-]C(=O)C(N)Cl	74.3
COc1ccc2cccc(C([O])=O)c2c1	COc1ccc2cccc(C(=O)[O-])c2c1	84.7